Calculated conformers (isolated molecules, atoms numbered as in the SMILES, hydrogens last, ±0.4 kJ/mol)

C[S@](=O)C=C(C1CC1)C1CC1:

{"conformer": "1", "shape": "C1-S2-C4-C5 -116°; C4-C5-C6-C7 -155°; C4-C5-C9-C10 18°", "delta_e_kj_per_mol": 0.00}
{"conformer": "2", "shape": "C1-S2-C4-C5 -92°; C4-C5-C6-C7 -161°; C4-C5-C9-C10 -21°", "delta_e_kj_per_mol": 2.36}
{"conformer": "3", "shape": "C1-S2-C4-C5 -141°; C4-C5-C6-C7 -115°; C4-C5-C9-C10 -90°", "delta_e_kj_per_mol": 6.84}
{"conformer": "4", "shape": "C1-S2-C4-C5 -136°; C4-C5-C6-C7 -54°; C4-C5-C9-C10 8°", "delta_e_kj_per_mol": 7.82}
{"conformer": "5", "shape": "C1-S2-C4-C5 174°; C4-C5-C6-C7 75°; C4-C5-C9-C10 -15°", "delta_e_kj_per_mol": 11.59}

C[S@](=O)/C=C(\C1CC1)S(C)(=O)=O:

{"conformer": "1", "shape": "C1-S2-C4-C5 107°; C4-C5-C6-C7 173°; C4-C5-S9-C10 -107°", "delta_e_kj_per_mol": 0.00}
{"conformer": "2", "shape": "C1-S2-C4-C5 163°; C4-C5-C6-C7 66°; C4-C5-S9-C10 125°", "delta_e_kj_per_mol": 3.82}
{"conformer": "3", "shape": "C1-S2-C4-C5 -119°; C4-C5-C6-C7 28°; C4-C5-S9-C10 107°", "delta_e_kj_per_mol": 7.15}
{"conformer": "4", "shape": "C1-S2-C4-C5 -94°; C4-C5-C6-C7 -58°; C4-C5-S9-C10 -126°", "delta_e_kj_per_mol": 8.14}
{"conformer": "5", "shape": "C1-S2-C4-C5 -149°; C4-C5-C6-C7 65°; C4-C5-S9-C10 123°", "delta_e_kj_per_mol": 8.49}

C[S@](=O)/C=C(\N)C1CC1:

{"conformer": "1", "shape": "C1-S2-C4-C5 85°; C4-C5-N6-H14 22°; C4-C5-C7-C8 -25°; hydrogen bond N6-H···O3 1.92 Å", "delta_e_kj_per_mol": 0.00}
{"conformer": "2", "shape": "C1-S2-C4-C5 82°; C4-C5-N6-H14 24°; C4-C5-C7-C8 27°; hydrogen bond N6-H···O3 1.92 Å", "delta_e_kj_per_mol": 1.02}
{"conformer": "3", "shape": "C1-S2-C4-C5 133°; C4-C5-N6-H14 -17°; C4-C5-C7-C8 28°; hydrogen bond N6-H···O3 1.97 Å", "delta_e_kj_per_mol": 7.12}
{"conformer": "4", "shape": "C1-S2-C4-C5 130°; C4-C5-N6-H14 -164°; C4-C5-C7-C8 -34°; hydrogen bond N6-H···O3 1.97 Å", "delta_e_kj_per_mol": 9.18}
{"conformer": "5", "shape": "C1-S2-C4-C5 -124°; C4-C5-N6-H14 -14°; C4-C5-C7-C8 153°", "delta_e_kj_per_mol": 15.41}